**Bond strengths (calculated, isolated molecules, 298.15 K, some bonds left out, from a machine-learned potential, ±0.5 kcal/mol)**

O=[N+]([O-])NC=Cc1ccccc1:

bond: radicals formed, bond dissociation enthalpy (kcal/mol)
C-N: [NH][N+](=O)[O-] + [CH]=Cc1ccccc1, 103.2
C-C: [CH]=CN[N+](=O)[O-] + [c]1ccccc1, 118.3
N-H: O=[N+]([O-])[N]C=Cc1ccccc1 + [H], 81.1
C-H: O=[N+]([O-])N[C]=Cc1ccccc1 + [H], 110.0
C-H: O=[N+]([O-])NC=[C]c1ccccc1 + [H], 106.3
C-H: O=[N+]([O-])NC=Cc1[c]cccc1 + [H], 113.2
C-H: O=[N+]([O-])NC=Cc1c[c]ccc1 + [H], 112.8
C-H: O=[N+]([O-])NC=Cc1cc[c]cc1 + [H], 113.2
N-N: O=[N+][O-] + [NH]C=Cc1ccccc1, 29.7

O=[N+]([O-])OC=CC1CC1:

C-O: [O][N+](=O)[O-] + [CH]=CC1CC1, 93.3
C-C: [CH]=CO[N+](=O)[O-] + [CH]1CC1, 114.5
C-H: O=[N+]([O-])OC=[C]C1CC1 + [H], 109.8
C-H: O=[N+]([O-])OC=C[C]1CC1 + [H], 95.3
C-H: O=[N+]([O-])OC=CC1[CH]C1 + [H], 109.5
N-O: O=[N+][O-] + [O]C=CC1CC1, 11.1

O=[N+]([O-])c1ccc(C=CBr)cc1:

C-C: O=[N+]([O-])c1cc[c]cc1 + [CH]=CBr, 115.3
C-Br: [CH]=Cc1ccc([N+](=O)[O-])cc1 + [Br], 79.4
C-H: O=[N+]([O-])c1[c]cc(C=CBr)cc1 + [H], 115.6
C-H: O=[N+]([O-])c1c[c]c(C=CBr)cc1 + [H], 112.3
C-H: O=[N+]([O-])c1ccc([C]=CBr)cc1 + [H], 101.8
C-H: O=[N+]([O-])c1ccc(C=[C]Br)cc1 + [H], 108.0
C-N: O=[N+][O-] + BrC=Cc1cc[c]cc1, 73.6